Geometry, computed (isolated molecules, Å, at the energy minimum)

15
C3H4F2N2O4
O 1.0189 -2.3257 0.6219
C 1.0044 -1.2665 -0.1856
N -1.4346 -0.9932 0.0597
H 1.7000 -2.9315 0.3018
C -0.2024 2.1028 0.0511
O 1.7580 -1.0690 -1.0951
H -0.0232 -0.0755 1.2899
H -1.0870 2.1470 0.6817
H 0.6562 0.8316 -1.2926
F 0.8790 2.3787 0.8469
N -0.0813 0.8604 -0.5988
C -0.0902 -0.2917 0.2251
O -2.3304 -0.5967 0.7847
O -1.5244 -1.8383 -0.8108
F -0.2429 3.0677 -0.8799
SMILES: O=C(O)[C@@H](NC(F)F)[N+](=O)[O-]

23
C9H9F2NO2
H 0.9950 -2.2349 -0.5951
H -0.6310 -0.3022 3.4740
H -3.6929 -0.4872 0.4862
F 1.6245 -1.9039 -2.4511
C 0.0143 0.0021 1.4542
F 2.9831 -2.3224 -0.8086
C -2.2718 -0.4179 2.0937
H 2.6880 0.0910 -1.1421
C -1.7079 -0.0973 -0.2251
H -2.0064 -0.0403 -1.2638
O -0.0649 2.6173 -1.1124
C 0.6605 0.3730 -0.9517
C -0.3713 0.0792 0.1174
C 1.8122 -1.7219 -1.0978
O 2.1452 2.2776 -0.9459
C -0.9348 -0.2438 2.4385
C -2.6574 -0.3454 0.7604
H 1.0573 0.1234 1.7121
C 1.0242 1.8464 -0.9873
N 1.8855 -0.3730 -0.7351
H 0.2456 3.5306 -1.1499
H 0.2107 0.1648 -1.9305
H -3.0077 -0.6152 2.8600
SMILES: O=C(O)[C@@H](NC(F)F)c1ccccc1

27
C11H13NO2
C -1.1194 -1.1392 -3.3591
C -1.0502 1.6731 0.0896
H -1.4971 -0.8131 -4.3155
C 0.5822 -0.9224 2.0008
N -0.1630 -0.2185 -1.2452
H -3.1579 -1.2748 -2.4640
H 1.6743 1.7662 0.2546
C 2.7481 0.8089 1.8471
H -0.2608 -1.5981 2.0566
H -2.1216 2.8467 1.0682
O -1.9033 1.9064 1.1032
H 0.6119 0.3479 -1.5696
H -1.3912 -0.3988 0.4098
C 2.7421 -0.2094 2.7941
H 3.5878 1.4867 1.7851
C -0.5649 0.2281 0.0739
H -1.7061 0.7625 -2.4023
O -0.7050 2.5249 -0.6878
H -1.8629 -2.2053 -1.5684
C -1.2313 -0.1940 -2.2055
H -0.2361 -1.7579 -3.3877
C -2.1081 -1.4101 -2.2558
C 0.5834 0.0940 1.0501
H 1.6443 -1.8669 3.6055
H 3.5769 -0.3258 3.4704
C 1.6560 -1.0744 2.8707
C 1.6716 0.9632 0.9811
SMILES: O=C(O)[C@@H](NC1CC1)c1ccccc1